# Enthalpies of isomers (computed, isolated molecules, 298.15 K, machine-learned potential, ±0.2 kcal/mol)

## C16H21N3O3

isomer                                           relative enthalpy (kcal/mol)
C[C@@H]1CNCO[C@@H]1C(=O)Nc1cncc2c1CCC[C@H]2C=O   5.3
C[C@@H]1CNCO[C@@H]1C(=O)Nc1cncc2c1CCC[C@@H]2C=O  4.4
C[C@@H]1CNCO[C@H]1C(=O)Nc1cncc2c1CCC[C@H]2C=O    0.1
C[C@@H]1CNCO[C@H]1C(=O)Nc1cncc2c1CCC[C@@H]2C=O   0.0

## C5H7NO3

isomer              relative enthalpy (kcal/mol)
NC(=O)C(=O)/C=C\CO  1.3
NC(=O)C(=O)/C=C/CO  0.0

## C17H15F

isomer                                   relative enthalpy (kcal/mol)
Fc1ccc([C@@H]2C[C@@H]2/C=C\c2ccccc2)cc1  1.9
Fc1ccc([C@@H]2C[C@H]2/C=C\c2ccccc2)cc1   0.4
Fc1ccc([C@@H]2C[C@H]2/C=C/c2ccccc2)cc1   0.2
Fc1ccc([C@@H]2C[C@@H]2/C=C/c2ccccc2)cc1  0.0

## C6H11ClNOP

isomer                        relative enthalpy (kcal/mol)
CP(C)[C@@H]1NC(=O)[C@@H]1CCl  0.7
CP(C)[C@@H]1NC(=O)[C@H]1CCl   0.0

## C5H9N

isomer            relative enthalpy (kcal/mol)
CC1=C[C@@H]1CN    50.0
C=C(C)[C@@H]1CN1  29.9
C=C(N)C1CC1       22.0
NC1=CCCC1         0.0

## C9H18NP

isomer                      relative enthalpy (kcal/mol)
CP(C)[C@@H]1C=CCC[C@@H]1CN  0.6
CP(C)[C@@H]1C=CCC[C@H]1CN   0.0

## C8H13NO2

isomer                       relative enthalpy (kcal/mol)
NC(=O)[C@@H]1C=CCC[C@H]1CO   1.5
NC(=O)[C@@H]1C=CCC[C@@H]1CO  0.0

## C14H20O2Si

isomer                              relative enthalpy (kcal/mol)
COc1ccc(/C=C\C(=O)C[Si](C)(C)C)cc1  4.7
COc1ccc(/C=C/C(=O)C[Si](C)(C)C)cc1  0.0